Reaction thermochemistry (calculated, gas phase, 298.15 K, machine-learned potential, ±0.5 kcal/mol)

reaction: ΔH (kcal/mol)
Brc1ccsn1 + nitric acid, O[N+](=O)[O-] → O=[N+]([O-])c1csnc1Br + water, O: -21.2
Brc1ccsn1 + chlorine, ClCl → Clc1csnc1Br + hydrogen chloride, Cl: -25.3
Brc1ccsn1 + hydrogen chloride, Cl → Clc1ccsn1 + hydrogen bromide, Br: 0.9
Brc1ccsn1 + chlorine, ClCl → Clc1cc(Br)ns1 + hydrogen chloride, Cl: -24.7
Brc1cn[nH]c1 + nitric acid, O[N+](=O)[O-] → O=[N+]([O-])c1n[nH]cc1Br + water, O: -22.4
Brc1cn[nH]c1 + nitric acid, O[N+](=O)[O-] → O=[N+]([O-])c1[nH]ncc1Br + water, O: -23.5
Brc1cn[nH]c1 + hydrogen chloride, Cl → Clc1cn[nH]c1 + hydrogen bromide, Br: 1.6
Brc1cn[nH]c1 + chlorine, ClCl → Clc1[nH]ncc1Br + hydrogen chloride, Cl: -25.6
Brc1cnoc1 + nitric acid, O[N+](=O)[O-] → O=[N+]([O-])c1nocc1Br + water, O: -17.8
Brc1cnoc1 + chlorine, ClCl → Clc1nocc1Br + hydrogen chloride, Cl: -25.5
Brc1cnoc1 + nitric acid, O[N+](=O)[O-] → O=[N+]([O-])c1oncc1Br + water, O: -18.2
Brc1cnoc1 + chlorine, ClCl → Clc1oncc1Br + hydrogen chloride, Cl: -25.6
Brc1conn1 + hydrogen chloride, Cl → Clc1conn1 + hydrogen bromide, Br: 1.2
Brc1conn1 + chlorine, ClCl → Clc1onnc1Br + hydrogen chloride, Cl: -24.0
Brc1conn1 + nitric acid, O[N+](=O)[O-] → O=[N+]([O-])c1onnc1Br + water, O: -15.1